Tautomers, calculated (gas phase, 298.15 K, from a machine-learned potential, ±0.5 kcal/mol)

| tautomer A | tautomer B | ΔH (A to B) (kcal/mol) | ΔG (A to B) (kcal/mol) | B at equilibrium (%) |
| --- | --- | --- | --- | --- |
| COC(=O)C(O)C(O)CC(=O)O | COC(O)=C(O)C(O)C=C(O)O | 49.0 | 49.4 | <1 |
| COC(=O)C(O)C(O)CC(=O)O | COC(O)C(O)C(=O)CC(=O)O | 14.8 | 15.1 | <1 |
| COC(=O)C(O)C(O)CC(=O)O | COC(O)C(=O)C(O)C=C(O)O | 37.5 | 37.6 | <1 |
| COC(=O)C(O)C(O)CC(=O)O | COC(O)C(O)=C(O)CC(=O)O | 25.0 | 25.2 | <1 |